Calculated reaction enthalpies from bond strengths (gas phase, 298.15 K, bond dissociation enthalpies in kJ/mol, ±2 kJ/mol)

O=C(Cc1ccccc1)OO + C (methane) -> Cc1ccccc1 (toluene) + CC(=O)OO (peracetic acid); broken C-C in O=C(Cc1ccccc1)OO 411.9, C-H in C (methane) 438.0; formed C-C in Cc1ccccc1 (toluene) 431.1, C-H in CC(=O)OO (peracetic acid) 414.1; ΔH 849.9 - 845.2 = 4.7 kJ/mol